**Reaction thermochemistry, calculated (gas phase, 298.15 K, from a machine-learned potential, ±0.8 kcal/mol)**

reaction	type	heat of reaction (kcal/mol)
CC(=O)c1ccc2cccc(N)c2c1 + methanol, CO = COC(C)(O)c1ccc2cccc(N)c2c1	addition of methanol to the carbonyl group	-7.2
CC(=O)c1ccc2cccc(O)c2c1 + hydrogen cyanide, C#N = CC(O)(C#N)c1ccc2cccc(O)c2c1	addition of hydrogen cyanide to the carbonyl group	-7.5
CC(=O)c1ccc2ccccc2c1 + nitric acid, O[N+](=O)[O-] = CC(=O)c1cc([N+](=O)[O-])c2ccccc2c1 + water, O	nitration of the aromatic ring with nitric acid	-25.9